## Calculated enthalpies of isomers of C14H11NO (gas phase, 298.15 K, machine-learned potential, ±0.3 kcal/mol)

isomer: enthalpy above the lowest of these (kcal/mol)
- C=C/C=C(/C=C)C(=O)c1ccc(C#N)cc1: 0.0
- C=C/C=C(\C=C)C(=O)c1ccc(C#N)cc1: 1.1